Bond dissociation enthalpies, computed (gas phase, 298.15 K, from a machine-learned potential, ±2 kJ/mol):

**C#CC(N)C(=O)NCBr**

bond: radicals formed | bond dissociation enthalpy (kJ/mol)
C-C: [C]#C + N[CH]C(=O)NCBr | 453
C-N: C#C[CH]C(=O)NCBr + amino radical ([NH2]) | 295
C-C: C#C[CH]N + O=[C]NCBr | 296
C-N: C#CC(N)[C]=O + [NH]CBr | 413
C-N: C#CC(N)C([NH])=O + [CH2]Br | 408
C-Br: C#CC(N)C(=O)N[CH2] + bromine atom ([Br]) | 269
C-H: [C]#CC(N)C(=O)NCBr + hydrogen atom ([H]) | 559
C-H: C#C[C](N)C(=O)NCBr + hydrogen atom ([H]) | 318
N-H: C#CC([NH])C(=O)NCBr + hydrogen atom ([H]) | 426
N-H: C#CC(N)C(=O)[N]CBr + hydrogen atom ([H]) | 468
C-H: C#CC(N)C(=O)N[CH]Br + hydrogen atom ([H]) | 400

**C#CC(N)C(=O)NCC(=O)OC**

C-C: [C]#C + COC(=O)CNC(=O)[CH]N | 453
C-N: C#C[CH]C(=O)NCC(=O)OC + amino radical ([NH2]) | 294
C-C: C#C[CH]N + COC(=O)CN[C]=O | 290
C-N: C#CC(N)[C]=O + COC(=O)C[NH] | 413
C-N: C#CC(N)C([NH])=O + [CH2]C(=O)OC | 391
C-C: C#CC(N)C(=O)N[CH2] + CO[C]=O | 362
C-O: C#CC(N)C(=O)NC[C]=O + methoxy radical (C[O]) | 426
C-O: C#CC(N)C(=O)NCC([O])=O + methyl radical ([CH3]) | 373
C-H: [C]#CC(N)C(=O)NCC(=O)OC + hydrogen atom ([H]) | 557
C-H: C#C[C](N)C(=O)NCC(=O)OC + hydrogen atom ([H]) | 330
N-H: C#CC([NH])C(=O)NCC(=O)OC + hydrogen atom ([H]) | 425
N-H: C#CC(N)C(=O)[N]CC(=O)OC + hydrogen atom ([H]) | 467
C-H: C#CC(N)C(=O)N[CH]C(=O)OC + hydrogen atom ([H]) | 352
C-H: C#CC(N)C(=O)NCC(=O)O[CH2] + hydrogen atom ([H]) | 416

**C#CC(N)C(=O)NCC(C)(C)C**

C-C: [C]#C + CC(C)(C)CNC(=O)[CH]N | 454
C-N: C#C[CH]C(=O)NCC(C)(C)C + amino radical ([NH2]) | 297
C-C: C#C[CH]N + CC(C)(C)CN[C]=O | 291
C-N: C#CC(N)[C]=O + CC(C)(C)C[NH] | 416
C-N: C#CC(N)C([NH])=O + [CH2]C(C)(C)C | 416
C-C: C#CC(N)C(=O)N[CH2] + tert-butyl radical (C[C](C)C) | 342
C-C: C#CC(N)C(=O)NC[C](C)C + methyl radical ([CH3]) | 370
C-H: [C]#CC(N)C(=O)NCC(C)(C)C + hydrogen atom ([H]) | 558
C-H: C#C[C](N)C(=O)NCC(C)(C)C + hydrogen atom ([H]) | 299
N-H: C#CC([NH])C(=O)NCC(C)(C)C + hydrogen atom ([H]) | 425
N-H: C#CC(N)C(=O)[N]CC(C)(C)C + hydrogen atom ([H]) | 452
C-H: C#CC(N)C(=O)N[CH]C(C)(C)C + hydrogen atom ([H]) | 396
C-H: C#CC(N)C(=O)NCC([CH2])(C)C + hydrogen atom ([H]) | 427

**C#CC(N)C(=O)NCC(C)C**

C-C: [C]#C + CC(C)CNC(=O)[CH]N | 460
C-N: C#C[CH]C(=O)NCC(C)C + amino radical ([NH2]) | 297
C-C: C#C[CH]N + CC(C)CN[C]=O | 292
C-N: C#CC(N)[C]=O + CC(C)C[NH] | 417
C-N: C#CC(N)C([NH])=O + [CH2]C(C)C | 414
C-C: C#CC(N)C(=O)N[CH2] + isopropyl radical (C[CH]C) | 345
C-C: C#CC(N)C(=O)NC[CH]C + methyl radical ([CH3]) | 378
C-H: [C]#CC(N)C(=O)NCC(C)C + hydrogen atom ([H]) | 557
C-H: C#C[C](N)C(=O)NCC(C)C + hydrogen atom ([H]) | 300
N-H: C#CC([NH])C(=O)NCC(C)C + hydrogen atom ([H]) | 422
N-H: C#CC(N)C(=O)[N]CC(C)C + hydrogen atom ([H]) | 453
C-H: C#CC(N)C(=O)N[CH]C(C)C + hydrogen atom ([H]) | 394
C-H: C#CC(N)C(=O)NC[C](C)C + hydrogen atom ([H]) | 410
C-H: C#CC(N)C(=O)NCC([CH2])C + hydrogen atom ([H]) | 428

**C#CC(N)C(=O)NCC(F)(F)F**

C-C: [C]#C + N[CH]C(=O)NCC(F)(F)F | 455
C-N: C#C[CH]C(=O)NCC(F)(F)F + amino radical ([NH2]) | 297
C-C: C#C[CH]N + O=[C]NCC(F)(F)F | 295
C-N: C#CC(N)[C]=O + [NH]CC(F)(F)F | 417
C-N: C#CC(N)C([NH])=O + [CH2]C(F)(F)F | 413
C-C: C#CC(N)C(=O)N[CH2] + F[C](F)F | 387
C-F: C#CC(N)C(=O)NC[C](F)F + fluorine atom ([F]) | 536
C-H: [C]#CC(N)C(=O)NCC(F)(F)F + hydrogen atom ([H]) | 559
C-H: C#C[C](N)C(=O)NCC(F)(F)F + hydrogen atom ([H]) | 299
N-H: C#CC([NH])C(=O)NCC(F)(F)F + hydrogen atom ([H]) | 426
N-H: C#CC(N)C(=O)[N]CC(F)(F)F + hydrogen atom ([H]) | 467
C-H: C#CC(N)C(=O)N[CH]C(F)(F)F + hydrogen atom ([H]) | 395

**C#CC(N)C(=O)NCC(N)=O**

C-C: [C]#C + N[CH]C(=O)NCC(N)=O | 454
C-N: C#C[CH]C(=O)NCC(N)=O + amino radical ([NH2]) | 297
C-C: C#C[CH]N + NC(=O)CN[C]=O | 295
C-N: C#CC(N)[C]=O + [NH]CC(N)=O | 413
C-N: C#CC(N)C([NH])=O + [CH2]C(N)=O | 402
C-C: C#CC(N)C(=O)N[CH2] + N[C]=O | 345
C-N: C#CC(N)C(=O)NC[C]=O + amino radical ([NH2]) | 428
C-H: [C]#CC(N)C(=O)NCC(N)=O + hydrogen atom ([H]) | 559
C-H: C#C[C](N)C(=O)NCC(N)=O + hydrogen atom ([H]) | 299
N-H: C#CC([NH])C(=O)NCC(N)=O + hydrogen atom ([H]) | 426
N-H: C#CC(N)C(=O)[N]CC(N)=O + hydrogen atom ([H]) | 458
C-H: C#CC(N)C(=O)N[CH]C(N)=O + hydrogen atom ([H]) | 360
N-H: C#CC(N)C(=O)NCC([NH])=O + hydrogen atom ([H]) | 482